Conformers (calculated, gas phase, atoms numbered as in the SMILES, hydrogens last, machine-learned potential, ±0.4 kJ/mol)

**O=C(O)C/C=C/CF**

conformer	shape	ΔE (kJ/mol)
1	O1-C2-O3-H9 0°; O1-C2-C4-C5 -7°; C2-C4-C5-C6 -128°; C5-C6-C7-F8 119°	0.00
2	O1-C2-O3-H9 0°; O1-C2-C4-C5 7°; C2-C4-C5-C6 127°; C5-C6-C7-F8 -2°	2.18
3	O1-C2-O3-H9 -1°; O1-C2-C4-C5 126°; C2-C4-C5-C6 -120°; C5-C6-C7-F8 -121°	2.64
4	O1-C2-O3-H9 -1°; O1-C2-C4-C5 -22°; C2-C4-C5-C6 -4°; C5-C6-C7-F8 0°	5.72

**O=C(O)C/C=C\CF**

conformer	shape	ΔE (kJ/mol)
1	O1-C2-O3-H9 1°; O1-C2-C4-C5 28°; C2-C4-C5-C6 -69°; C5-C6-C7-F8 -135°	0.00
2	O1-C2-O3-H9 0°; O1-C2-C4-C5 11°; C2-C4-C5-C6 147°; C5-C6-C7-F8 -127°	0.65
3	O1-C2-O3-H9 -1°; O1-C2-C4-C5 -9°; C2-C4-C5-C6 -125°; C5-C6-C7-F8 -120°	1.45
4	O1-C2-O3-H9 0°; O1-C2-C4-C5 128°; C2-C4-C5-C6 -126°; C5-C6-C7-F8 -11°	6.88
5	O1-C2-O3-H9 -179°; O1-C2-C4-C5 111°; C2-C4-C5-C6 106°; C5-C6-C7-F8 -63°	7.22

**OC[C@H]1C[C@H](C2CC2)CC[C@H]1F**

conformer	shape	ΔE (kJ/mol)
1	H13-O1-C2-C3 -52°; O1-C2-C3-C4 -53°; C4-C5-C6-C7 82°; C2 on C3 equatorial; C6 on C5 axial; F12 on C11 axial	0.00
2	H13-O1-C2-C3 52°; O1-C2-C3-C4 162°; C4-C5-C6-C7 84°; C2 on C3 axial; C6 on C5 equatorial; F12 on C11 equatorial	0.41
3	H13-O1-C2-C3 65°; O1-C2-C3-C4 61°; C4-C5-C6-C7 81°; C2 on C3 equatorial; C6 on C5 axial; F12 on C11 axial	5.48
4	H13-O1-C2-C3 54°; O1-C2-C3-C4 161°; C4-C5-C6-C7 -151°; C2 on C3 axial; C6 on C5 equatorial; F12 on C11 equatorial	7.82
5	H13-O1-C2-C3 -172°; O1-C2-C3-C4 -58°; C4-C5-C6-C7 83°; C2 on C3 axial; C6 on C5 equatorial; F12 on C11 equatorial	8.33

**OC[C@H]1C[C@H](C2CC2)CC[C@@H]1F**

conformer	shape	ΔE (kJ/mol)
1	H13-O1-C2-C3 -178°; O1-C2-C3-C4 177°; C4-C5-C6-C7 83°; C2 on C3 axial; C6 on C5 equatorial; F12 on C11 axial	0.00
2	H13-O1-C2-C3 61°; O1-C2-C3-C4 60°; C4-C5-C6-C7 153°; C2 on C3 axial; C6 on C5 equatorial; F12 on C11 axial	1.61
3	H13-O1-C2-C3 -62°; O1-C2-C3-C4 177°; C4-C5-C6-C7 -151°; C2 on C3 axial; C6 on C5 equatorial; F12 on C11 axial	6.66
4	H13-O1-C2-C3 76°; O1-C2-C3-C4 -63°; C4-C5-C6-C7 83°; C2 on C3 axial; C6 on C5 equatorial; F12 on C11 axial	7.05
5	H13-O1-C2-C3 178°; O1-C2-C3-C4 -64°; C4-C5-C6-C7 -77°; C2 on C3 axial; C6 on C5 equatorial; F12 on C11 axial	11.40

**OC[C@H]1C[C@@H](C2CC2)CC[C@@H]1F**

conformer	shape	ΔE (kJ/mol)
1	H13-O1-C2-C3 50°; O1-C2-C3-C4 166°; C4-C5-C6-C7 -83°; C2 on C3 equatorial; C6 on C5 equatorial; F12 on C11 equatorial	0.00
2	H13-O1-C2-C3 73°; O1-C2-C3-C4 61°; C4-C5-C6-C7 -154°; C2 on C3 equatorial; C6 on C5 equatorial; F12 on C11 equatorial	5.30
3	H13-O1-C2-C3 50°; O1-C2-C3-C4 166°; C4-C5-C6-C7 150°; C2 on C3 equatorial; C6 on C5 equatorial; F12 on C11 equatorial	7.22
4	H13-O1-C2-C3 -87°; O1-C2-C3-C4 -64°; C4-C5-C6-C7 46°; C2 on C3 equatorial; C6 on C5 equatorial; F12 on C11 equatorial	10.09
5	H13-O1-C2-C3 -87°; O1-C2-C3-C4 -64°; C4-C5-C6-C7 77°; C2 on C3 equatorial; C6 on C5 equatorial; F12 on C11 equatorial	10.84

**CCOc1cc(Sc2cnnc(C=O)c2CC)[nH]c1O**

conformer	shape	ΔE (kJ/mol)
1	C1-C2-O3-C4 178°; C2-O3-C4-C5 13°; C5-C6-S7-C8 -91°; C6-S7-C8-C9 2°; N11-C12-C13-O14 171°	0.00
2	C1-C2-O3-C4 -70°; C2-O3-C4-C5 -65°; C5-C6-S7-C8 -93°; C6-S7-C8-C9 2°; N11-C12-C13-O14 -172°	1.76
3	C1-C2-O3-C4 179°; C2-O3-C4-C5 5°; C5-C6-S7-C8 -115°; C6-S7-C8-C9 -127°; N11-C12-C13-O14 179°	10.56
4	C1-C2-O3-C4 69°; C2-O3-C4-C5 64°; C5-C6-S7-C8 72°; C6-S7-C8-C9 -125°; N11-C12-C13-O14 179°	12.25
5	C1-C2-O3-C4 -178°; C2-O3-C4-C5 -65°; C5-C6-S7-C8 -106°; C6-S7-C8-C9 -103°; N11-C12-C13-O14 -172°	17.26